Isomers (computed, gas phase, 298.15 K, from a machine-learned potential, ±0.3 kcal/mol):

C10H14N2O:

isomer: relative enthalpy (kcal/mol)
CC(C)/C(Cc1ccncc1)=N\O: 0.4
CC(C)/C(Cc1ccncc1)=N/O: 0.0

C6H7NO2S:

C[S@](=O)c1cc[nH]c(=O)c1: 26.3
O=C(O)Cc1ccc(S)[nH]1: 0.0
CN(C(=O)O)c1cccs1: 2.7
CC(=O)Oc1ccc(N)s1: 17.8
CSc1ccc(C(N)=O)o1: 13.6
COC(=O)c1ccc(N)s1: 10.1
CSC(=O)CCC(=O)C#N: 22.1
C[S@](=O)c1ccnc(O)c1: 25.6
3-methylsulfonylpyridine (CS(=O)(=O)c1cccnc1): 24.5
2-methylsulfonylpyridine (CS(=O)(=O)c1ccccn1): 23.9
NC(=O)c1ccc(CO)s1: 5.7
CC(=O)Nc1ccc(O)s1: 13.1